Conformers, computed (isolated molecules, atoms numbered as in the SMILES, hydrogens last, machine-learned potential, ±0.4 kJ/mol):

C#C[C@@]1(COC(C)C)C[C@@H]1C[C@H]1CCCC[C@@H](F)CC1

conformer: shape, ΔE (kJ/mol)
1: C2-C3-C4-O5 -58°; C3-C4-O5-C6 106°; C4-O5-C6-C7 82°; C9-C10-C11-C12 -141°; C10-C11-C12-C13 -178°, 0.00
2: C2-C3-C4-O5 -73°; C3-C4-O5-C6 170°; C4-O5-C6-C7 157°; C9-C10-C11-C12 91°; C10-C11-C12-C13 72°, 10.03
3: C2-C3-C4-O5 -61°; C3-C4-O5-C6 -169°; C4-O5-C6-C7 174°; C9-C10-C11-C12 179°; C10-C11-C12-C13 -61°, 13.17
4: C2-C3-C4-O5 158°; C3-C4-O5-C6 -178°; C4-O5-C6-C7 -75°; C9-C10-C11-C12 84°; C10-C11-C12-C13 169°, 13.90
5: C2-C3-C4-O5 96°; C3-C4-O5-C6 -62°; C4-O5-C6-C7 170°; C9-C10-C11-C12 -168°; C10-C11-C12-C13 -62°, 14.57

C#C[C@@]1(COC(C)C)C[C@@H]1C[C@H]1CCCC[C@H](F)CC1

1: C2-C3-C4-O5 165°; C3-C4-O5-C6 177°; C4-O5-C6-C7 -79°; C9-C10-C11-C12 -171°; C10-C11-C12-C13 57°, 0.00
2: C2-C3-C4-O5 73°; C3-C4-O5-C6 -169°; C4-O5-C6-C7 -156°; C9-C10-C11-C12 -144°; C10-C11-C12-C13 174°, 8.14
3: C2-C3-C4-O5 69°; C3-C4-O5-C6 -162°; C4-O5-C6-C7 -68°; C9-C10-C11-C12 -141°; C10-C11-C12-C13 -178°, 9.20
4: C2-C3-C4-O5 69°; C3-C4-O5-C6 -168°; C4-O5-C6-C7 -158°; C9-C10-C11-C12 91°; C10-C11-C12-C13 64°, 13.49
5: C2-C3-C4-O5 69°; C3-C4-O5-C6 179°; C4-O5-C6-C7 -165°; C9-C10-C11-C12 -167°; C10-C11-C12-C13 62°, 14.01

C#C[C@@]1(CO[C@@H]2[C@H]3C[C@H](NC)C[C@@H](C)[C@H]32)C[C@@H](OC)CCN1

1: C2-C3-C4-O5 -62°; C3-C4-O5-C6 -169°; C4-O5-C6-C7 150°; C8-C9-N10-C11 71°; C16-C17-O18-C19 -64°, 0.00
2: C2-C3-C4-O5 64°; C3-C4-O5-C6 -172°; C4-O5-C6-C7 153°; C8-C9-N10-C11 71°; C16-C17-O18-C19 -63°, 2.12
3: C2-C3-C4-O5 173°; C3-C4-O5-C6 163°; C4-O5-C6-C7 -79°; C8-C9-N10-C11 170°; C16-C17-O18-C19 -65°, 9.07
4: C2-C3-C4-O5 177°; C3-C4-O5-C6 -170°; C4-O5-C6-C7 152°; C8-C9-N10-C11 71°; C16-C17-O18-C19 -74°, 10.18
5: C2-C3-C4-O5 71°; C3-C4-O5-C6 -168°; C4-O5-C6-C7 150°; C8-C9-N10-C11 61°; C16-C17-O18-C19 -72°, 23.71

C#C[C@@]1(CO[C@@H]2CC[C@@H]3NCCC[C@@H]3O2)CCC[C@@H](C(=O)OC)C1

1: C2-C3-C4-O5 -178°; C3-C4-O5-C6 -160°; C4-O5-C6-C7 -169°; C18-C19-C20-O21 178°; C19-C20-O22-C23 179°; C2 on C3 axial; C4 on C3 equatorial; C20 on C19 axial; O5 on C6 equatorial; N10 on C9 axial; C13 on C14 equatorial; C8 on C9 equatorial; O15 on C14 axial, 0.00
2: C2-C3-C4-O5 176°; C3-C4-O5-C6 149°; C4-O5-C6-C7 59°; C18-C19-C20-O21 178°; C19-C20-O22-C23 180°; C2 on C3 axial; C4 on C3 equatorial; C20 on C19 axial; O5 on C6 equatorial; N10 on C9 axial; C13 on C14 equatorial; C8 on C9 equatorial; O15 on C14 axial, 7.36
3: C2-C3-C4-O5 -180°; C3-C4-O5-C6 -164°; C4-O5-C6-C7 -74°; C18-C19-C20-O21 180°; C19-C20-O22-C23 179°; C2 on C3 axial; C4 on C3 equatorial; C20 on C19 axial; O5 on C6 equatorial; N10 on C9 axial; C13 on C14 equatorial; C8 on C9 equatorial; O15 on C14 axial, 14.42
4: C2-C3-C4-O5 80°; C3-C4-O5-C6 -71°; C4-O5-C6-C7 -62°; C18-C19-C20-O21 -6°; C19-C20-O22-C23 -180°; C2 on C3 axial; C4 on C3 equatorial; C20 on C19 axial; O5 on C6 equatorial; N10 on C9 axial; C13 on C14 equatorial; C8 on C9 equatorial; O15 on C14 axial, 18.89

C#C[C@@]1(COCC=O)COC[C@@H]2C[C@@H](NC(C)=O)C[C@H]21

1: C2-C3-C4-O5 -178°; C3-C4-O5-C6 176°; C4-O5-C6-C7 -75°; O5-C6-C7-O8 163°; C13-C14-N15-C16 -77°; C2 on C3 axial; C4 on C3 equatorial; C13 on C12 equatorial; C19 on C20 equatorial, 0.00
2: C2-C3-C4-O5 64°; C3-C4-O5-C6 -111°; C4-O5-C6-C7 -71°; O5-C6-C7-O8 6°; C13-C14-N15-C16 -76°; C2 on C3 axial; C4 on C3 equatorial; C13 on C12 equatorial; C19 on C20 equatorial, 2.34
3: C2-C3-C4-O5 -176°; C3-C4-O5-C6 179°; C4-O5-C6-C7 -177°; O5-C6-C7-O8 1°; C13-C14-N15-C16 -78°; C2 on C3 axial; C4 on C3 equatorial; C13 on C12 equatorial; C19 on C20 equatorial, 3.03
4: C2-C3-C4-O5 64°; C3-C4-O5-C6 -180°; C4-O5-C6-C7 -75°; O5-C6-C7-O8 158°; C13-C14-N15-C16 -78°; C2 on C3 axial; C4 on C3 equatorial; C13 on C12 equatorial; C19 on C20 equatorial, 3.78
5: C2-C3-C4-O5 64°; C3-C4-O5-C6 174°; C4-O5-C6-C7 72°; O5-C6-C7-O8 -3°; C13-C14-N15-C16 -77°; C2 on C3 axial; C4 on C3 equatorial; C13 on C12 equatorial; C19 on C20 equatorial, 4.34

C#C[C@@]1(COCC=O)COC[C@@H]2C[C@H](NC(C)=O)C[C@H]21

1: C2-C3-C4-O5 -176°; C3-C4-O5-C6 -169°; C4-O5-C6-C7 77°; O5-C6-C7-O8 -2°; C13-C14-N15-C16 166°; C2 on C3 axial; C4 on C3 equatorial; C13 on C12 equatorial; C19 on C20 equatorial, 0.00
2: C2-C3-C4-O5 -177°; C3-C4-O5-C6 178°; C4-O5-C6-C7 -74°; O5-C6-C7-O8 164°; C13-C14-N15-C16 169°; C2 on C3 axial; C4 on C3 equatorial; C13 on C12 equatorial; C19 on C20 equatorial, 1.64
3: C2-C3-C4-O5 -65°; C3-C4-O5-C6 -159°; C4-O5-C6-C7 86°; O5-C6-C7-O8 3°; C13-C14-N15-C16 73°; hydrogen bond N15-H···O8 2.19 Å, 5.81
4: C2-C3-C4-O5 161°; C3-C4-O5-C6 78°; C4-O5-C6-C7 53°; O5-C6-C7-O8 -138°; C13-C14-N15-C16 70°; C2 on C3 axial; C4 on C3 equatorial; C13 on C12 equatorial; C19 on C20 equatorial; hydrogen bond N15-H···O8 2.21 Å, 9.25